## Dissociation curves, calculated (isolated molecules, molecules kept rigid in the shapes that they have in contact, zero with the same shapes far apart, from a machine-learned potential, ±0.1 kcal/mol)

### [SiH3]C1=CC1 and C (methane), Si···C

| distance (Å) | energy (kcal/mol) |
| --- | --- |
| 3.97 | -0.7 |
| 4.17 | -1.1 |
| 4.37 | -1.2 |
| 4.57 | -1.2 |
| 4.77 | -1.0 |
| 5.07 | -0.8 |
| 5.37 | -0.6 |
| 5.87 | -0.4 |
| 6.37 | -0.2 |
| 7.37 | -0.1 |
| 8.37 | 0.0 |
| 10.37 | 0.0 |

### C#CCN(C)C and Clc1ccccc1 (chlorobenzene), C···Cl

| distance (Å) | energy (kcal/mol) |
| --- | --- |
| 3.55 | -2.3 |
| 3.75 | -3.6 |
| 3.95 | -3.9 |
| 4.15 | -3.7 |
| 4.35 | -3.3 |
| 4.65 | -2.6 |
| 4.95 | -2.0 |
| 5.45 | -1.2 |
| 5.95 | -0.8 |
| 6.95 | -0.3 |
| 7.95 | -0.2 |
| 9.95 | 0.0 |

### FF (fluorine) and [H][H] (hydrogen), F···H

| distance (Å) | energy (kcal/mol) |
| --- | --- |
| 2.35 | 0.0 |
| 2.55 | -0.3 |
| 2.75 | -0.3 |
| 2.95 | -0.3 |
| 3.15 | -0.2 |
| 3.45 | -0.2 |
| 3.75 | -0.1 |
| 4.25 | 0.0 |
| 4.75 | 0.0 |
| 5.75 | 0.0 |
| 6.75 | 0.0 |
| 8.75 | 0.0 |

### FC(F)CCCl and c1ccsc1 (thiophene), Cl···S

| distance (Å) | energy (kcal/mol) |
| --- | --- |
| 3.73 | -3.3 |
| 3.93 | -4.7 |
| 4.13 | -5.0 |
| 4.33 | -4.8 |
| 4.53 | -4.4 |
| 4.83 | -3.6 |
| 5.13 | -2.9 |
| 5.63 | -1.9 |
| 6.13 | -1.3 |
| 7.13 | -0.6 |
| 8.13 | -0.3 |
| 10.13 | -0.1 |

### Fc1ccccc1 (fluorobenzene) and CP (methylphosphine), C···P

| distance (Å) | energy (kcal/mol) |
| --- | --- |
| 3.29 | -1.3 |
| 3.49 | -2.7 |
| 3.69 | -3.0 |
| 3.89 | -2.9 |
| 4.09 | -2.5 |
| 4.39 | -1.9 |
| 4.69 | -1.4 |
| 5.19 | -0.9 |
| 5.69 | -0.5 |
| 6.69 | -0.2 |
| 7.69 | -0.1 |
| 9.69 | 0.0 |

### C#C[C@@H](C)CC and FC(F)F (fluoroform), C···C

| distance (Å) | energy (kcal/mol) |
| --- | --- |
| 3.21 | -1.7 |
| 3.41 | -3.2 |
| 3.61 | -3.5 |
| 3.81 | -3.3 |
| 4.01 | -2.9 |
| 4.31 | -2.3 |
| 4.61 | -1.7 |
| 5.11 | -1.1 |
| 5.61 | -0.7 |
| 6.61 | -0.3 |
| 7.61 | -0.2 |
| 9.61 | -0.1 |